Bonds broken and formed, computed (gas phase, 298.15 K, bond dissociation enthalpies in kcal/mol, machine-learned potential, ±0.6 kcal/mol):

Cc1ccc(CC(=O)C=C(O)C2CO2)cc1 + Cl -> Cc1ccc(CC(=O)Cl)cc1 + C=C(O)C1CO1
Broken: C-C in Cc1ccc(CC(=O)C=C(O)C2CO2)cc1 109.9, Cl-H in Cl 103.0
Formed: C-Cl in Cc1ccc(CC(=O)Cl)cc1 84.3, C-H in C=C(O)C1CO1 115.5
ΔH = 212.9 - 199.8 = 13.1 kcal/mol